# Electron affinities of radicals (computed, isolated molecules, 298.15 K, machine-learned potential, ±3 kJ/mol)

radical,anion,electron affinity (kJ/mol)
Cc1nc([O])nn1CC(=O)c1cnc[nH]1,Cc1nc([O-])nn1CC(=O)c1cnc[nH]1,301.8
Cc1nc(O)nn1[CH]C(=O)c1cnc[nH]1,Cc1nc(O)nn1[CH-]C(=O)c1cnc[nH]1,269.4
Cc1nc(O)nn1CC(=O)C1=CN=C[N]1,Cc1nc(O)nn1CC(=O)c1cnc[n-]1,345.8